Computed conformers of CC(C)c1cccnc1CCl (isolated molecules, atoms numbered as in the SMILES, hydrogens last, ±0.4 kJ/mol)

conformer,shape,relative energy (kJ/mol)
1,C1-C2-C4-C5 -63°; N8-C9-C10-Cl11 107°,0.00
2,C1-C2-C4-C5 107°; N8-C9-C10-Cl11 83°,12.01